**Tautomeric equilibria, calculated (isolated molecules, 298.15 K, ±0.3 to 0.7 kcal/mol)**

| tautomer A | tautomer B | ΔH (A to B) (kcal/mol) | ΔG (A to B) (kcal/mol) | B at equilibrium (%) |
| --- | --- | --- | --- | --- |
| OC(=NC1CSCN1)N=c1cccc[nH]1 | O=C(Nc1ccccn1)NC1CSCN1 | -20.2 | -20.6 | >99 |
| O=C(N=c1cccc[nH]1)NC1CSCN1 | O=C(Nc1ccccn1)NC1CSCN1 | -7.2 | -7.2 | >99 |
| OC(=Nc1ccccn1)NC1CSCN1 | O=C(Nc1ccccn1)NC1CSCN1 | -8.8 | -9.1 | >99 |
| OC(=NC1CSCN1)Nc1ccccn1 | O=C(Nc1ccccn1)NC1CSCN1 | -13.6 | -13.8 | >99 |
| O=[N+]([O-])C1=NC=CC(=Cc2ccccc2)N1 | O=[N+]([O-])c1nccc(Cc2ccccc2)n1 | -12.1 | -12.2 | >99 |
| O=[N+]([O-])C1=NC(=Cc2ccccc2)C=CN1 | O=[N+]([O-])c1nccc(Cc2ccccc2)n1 | -12.3 | -12.1 | >99 |
| CC(=O)CCC(=O)OC(O)=CC(F)(F)F | CC(=O)CCC(=O)OC(=O)CC(F)(F)F | -17.2 | -17.0 | >99 |
| C=C(O)CC=C(O)OC(=O)CC(F)(F)F | CC(=O)CCC(=O)OC(=O)CC(F)(F)F | -29.9 | -30.7 | >99 |
| C=C(O)CCC(=O)OC(O)=CC(F)(F)F | CC(=O)CCC(=O)OC(=O)CC(F)(F)F | -29.9 | -30.7 | >99 |
| C=C(O)CCC(=O)OC(=O)CC(F)(F)F | CC(=O)CCC(=O)OC(=O)CC(F)(F)F | -15.0 | -15.7 | >99 |
| C#CCN=C(O)C1=CC=CC(=O)C1 | C#CCNC(=O)c1cccc(O)c1 | -29.4 | -29.3 | >99 |
| C#CCN=C(O)c1cccc(O)c1 | C#CCNC(=O)c1cccc(O)c1 | -12.7 | -13.4 | >99 |
| C#CCNC(=O)C1=CC=CC(=O)C1 | C#CCNC(=O)c1cccc(O)c1 | -18.2 | -17.3 | >99 |
| C=C(O)CC(=NCC=O)OC | COC(CC(C)=O)=NCC=O | -11.7 | -11.5 | >99 |
| COC(=CC(C)=O)NC=CO | COC(CC(C)=O)=NCC=O | -1.8 | -1.8 | 95 |
| COC(CC(C)=O)=NC=CO | COC(CC(C)=O)=NCC=O | -1.3 | -1.2 | 88 |
| COC(C=C(C)O)=NC=CO | COC(CC(C)=O)=NCC=O | -3.1 | -3.9 | >99 |
| C=C(O)NCCCCCCc1ccccc1 | CC(=O)NCCCCCCc1ccccc1 | -25.4 | -24.6 | >99 |
| CC(O)=NCCCCCCc1ccccc1 | CC(=O)NCCCCCCc1ccccc1 | -13.9 | -12.8 | >99 |
| CC=CCC=N | CC=CC=CN | -3.1 | -2.7 | 99 |
| O=c1nc(CO)cc[nH]1 | OCc1ccnc(O)n1 | -1.2 | -1.2 | 88 |
| O=c1nccc(CO)[nH]1 | OCc1ccnc(O)n1 | -4.9 | -4.5 | >99 |
| C=C(O)c1cc(Br)[nH]n1 | CC(=O)c1cc(Br)[nH]n1 | -10.3 | -11.1 | >99 |
| C=C(O)c1cc(Br)n[nH]1 | CC(=O)c1cc(Br)[nH]n1 | -10.9 | -11.6 | >99 |
| C=C(O)C1C=C(Br)N=N1 | CC(=O)c1cc(Br)[nH]n1 | -41.7 | -42.2 | >99 |
| CC(O)=C1C=C(Br)N=N1 | CC(=O)c1cc(Br)[nH]n1 | -20.6 | -21.2 | >99 |
| C=CC=C(C(O)=C1C=CC(=N)C=C1)S(C)=O | C=CC=C(C(=O)c1ccc(N)cc1)S(C)=O | -21.5 | -22.2 | >99 |
| C=CC=C(C(=O)C1=CCC(=N)C=C1)S(C)=O | C=CC=C(C(=O)c1ccc(N)cc1)S(C)=O | -28.8 | -28.3 | >99 |
| C=CC=C(C(=O)C1C=CC(=N)C=C1)S(C)=O | C=CC=C(C(=O)c1ccc(N)cc1)S(C)=O | -31.8 | -31.5 | >99 |
| COC(=O)CN=C(O)CC(C)(C)C | COC(=O)CNC(=O)CC(C)(C)C | -13.9 | -15.0 | >99 |
| COC(=O)CNC(O)=CC(C)(C)C | COC(=O)CNC(=O)CC(C)(C)C | -27.5 | -27.7 | >99 |
| COC(O)=CNC(O)=CC(C)(C)C | COC(=O)CNC(=O)CC(C)(C)C | -54.6 | -53.6 | >99 |
| COC(O)=CN=C(O)CC(C)(C)C | COC(=O)CNC(=O)CC(C)(C)C | -33.8 | -34.4 | >99 |